Molecules in contact, calculated (isolated molecules, best geometry found, against the relaxed molecules far apart, from a machine-learned potential, ±0.1 kcal/mol):

pair: energy gained on contact (kcal/mol) | closest contact
- ethane (CC) with acetone (CC(C)=O): 2.1 | H···H 2.56 Å
- acetaldehyde (CC=O) with carbon disulfide (S=C=S): 2.0 | H···C 3.01 Å
- O=C(O)CCl with acetonitrile (CC#N): 7.6 | H···N 1.86 Å
- FCN1CC1 with methanethiol (CS): 3.0 | F···H 2.49 Å
- C/N=C/CSC with toluene (Cc1ccccc1): 5.1 | H···H 2.57 Å
- O=C=CB(O)O with methylamine (CN): 10.2 | H···N 1.83 Å
- C=NCCl with methanethiol (CS): 4.5 | N···H 2.60 Å
- BC[Si](C)(C)C with hydrogen fluoride (F): 4.0 | H···H 1.72 Å
- O=CCBr with hydrogen cyanide (C#N): 4.4 | O···H 2.11 Å
- acrolein (C=CC=O) with cyclopentadiene (C1=CCC=C1): 4.0 | H···H 2.45 Å
- methyl formate (COC=O) with acrolein (C=CC=O): 2.7 | H···O 2.62 Å
- S[C@@H]1CO1 with hydrogen bromide (Br): 5.9 | O···H 1.89 Å